## Tautomeric equilibria (computed, gas phase, 298.15 K, ±0.7 kcal/mol)

| tautomer A | tautomer B | ΔH (A to B) (kcal/mol) | ΔG (A to B) (kcal/mol) |
| --- | --- | --- | --- |
| CS(=O)(=O)C(S)N=C(O)c1ccccc1 | CS(=O)(=O)C(S)NC(=O)c1ccccc1 | -11.0 | -11.3 |
| CS(=O)(=O)CN=C(O)c1ccccc1 | CS(=O)(=O)CNC(=O)c1ccccc1 | -10.3 | -10.9 |
| CSC(C#N)N=C(O)c1ccccc1 | CSC(C#N)NC(=O)c1ccccc1 | -10.5 | -10.8 |
| CSC(C)N=C(O)c1ccccc1 | CSC(C)NC(=O)c1ccccc1 | -11.3 | -11.9 |
| CSC(CN)N=C(O)c1ccccc1 | CSC(CN)NC(=O)c1ccccc1 | -9.8 | -10.6 |
| CSC(Cl)N=C(O)c1ccccc1 | CSC(Cl)NC(=O)c1ccccc1 | -10.6 | -11.0 |
| CSC(F)N=C(O)c1ccccc1 | CSC(F)NC(=O)c1ccccc1 | -10.4 | -11.0 |
| CSC(N=C(O)c1ccccc1)=C(O)O | CSC(NC(=O)c1ccccc1)C(=O)O | -22.4 | -23.3 |
| CSC(NC(=O)c1ccccc1)=C(O)O | CSC(NC(=O)c1ccccc1)C(=O)O | -14.3 | -15.2 |
| CSC(N=C(O)c1ccccc1)C(=O)O | CSC(NC(=O)c1ccccc1)C(=O)O | -10.0 | -10.6 |
| CSC(N=C(O)c1ccccc1)=C(N)O | CSC(NC(=O)c1ccccc1)C(N)=O | -22.8 | -23.4 |
| CSC(N=C(O)c1ccccc1)C(N)=O | CSC(NC(=O)c1ccccc1)C(N)=O | -10.9 | -11.7 |
| CSC(N=C(O)c1ccccc1)C(=N)O | CSC(NC(=O)c1ccccc1)C(N)=O | -23.2 | -24.3 |
| CSC(NC(=O)c1ccccc1)=C(N)O | CSC(NC(=O)c1ccccc1)C(N)=O | -15.6 | -16.3 |
| CSC(N=C(O)c1ccccc1)C1CC1 | CSC(NC(=O)c1ccccc1)C1CC1 | -10.4 | -11.3 |
| CSC(N=C(O)c1ccccc1)N(C)C | CSC(NC(=O)c1ccccc1)N(C)C | -8.4 | -9.0 |
| C=C(O)OC(NC(=O)c1ccccc1)SC | CSC(NC(=O)c1ccccc1)OC(C)=O | -22.7 | -24.2 |
| CSC(N=C(O)c1ccccc1)OC(C)=O | CSC(NC(=O)c1ccccc1)OC(C)=O | -9.5 | -10.1 |
| C=C(O)OC(N=C(O)c1ccccc1)SC | CSC(NC(=O)c1ccccc1)OC(C)=O | -34.4 | -35.9 |